**Enthalpies of isomers, computed (gas phase, 298.15 K, from a machine-learned potential, ±0.5 kcal/mol)**

C5H10ClFO2

{"isomer": "O[C@H](CCF)[C@@H](O)CCl", "enthalpy_above_the_lowest_of_these_kcal_per_mol": 0.0}
{"isomer": "COC(F)(CCCl)OC", "enthalpy_above_the_lowest_of_these_kcal_per_mol": 4.7}
{"isomer": "FCCOCOCCCl", "enthalpy_above_the_lowest_of_these_kcal_per_mol": 19.8}

C9H15NO3

{"isomer": "CC(=O)OC1CCN(C(C)=O)CC1", "enthalpy_above_the_lowest_of_these_kcal_per_mol": 0.0}
{"isomer": "COC(=O)C1CCN(C(C)=O)CC1", "enthalpy_above_the_lowest_of_these_kcal_per_mol": 5.2}
{"isomer": "CC(=O)O[C@@H]1CCC[C@@H](C(C)=O)N1", "enthalpy_above_the_lowest_of_these_kcal_per_mol": 6.9}
{"isomer": "COC(=O)N1CCC(C(C)=O)CC1", "enthalpy_above_the_lowest_of_these_kcal_per_mol": 9.8}
{"isomer": "CC(=O)N[C@@H]1CCC[C@@H](C(C)=O)O1", "enthalpy_above_the_lowest_of_these_kcal_per_mol": 9.9}
{"isomer": "CN(C)[C@@H]1CC[C@@H](CC(=O)O)C1=O", "enthalpy_above_the_lowest_of_these_kcal_per_mol": 17.3}
{"isomer": "COC(=O)[C@@H]1CCC[C@H](C(C)=O)N1", "enthalpy_above_the_lowest_of_these_kcal_per_mol": 17.4}
{"isomer": "COC(=O)N1CCO[C@@H](C2CC2)C1", "enthalpy_above_the_lowest_of_these_kcal_per_mol": 40.8}
{"isomer": "CC(=O)ON1CCC(C(C)=O)CC1", "enthalpy_above_the_lowest_of_these_kcal_per_mol": 44.8}
{"isomer": "CC(=O)O[C@@H]1CN(C2CC2)CCO1", "enthalpy_above_the_lowest_of_these_kcal_per_mol": 45.8}
{"isomer": "COC(=O)[C@@H]1CN(C2CC2)CCO1", "enthalpy_above_the_lowest_of_these_kcal_per_mol": 55.5}
{"isomer": "CC(=O)ON1CCO[C@@H](C2CC2)C1", "enthalpy_above_the_lowest_of_these_kcal_per_mol": 75.9}